**Bond dissociation enthalpy by substituent, calculated (isolated molecules, 298.15 K, ±0.5 kcal/mol)**

substituent: molecule | product | bond dissociation enthalpy (kcal/mol)
hydroxymethyl: O=C(COP(=O)(O)O)NCCO | O=C([CH]OP(=O)(O)O)NCCO + [H] | 90.8
mercapto: O=C(COP(=O)(O)O)NCS | O=C([CH]OP(=O)(O)O)NCS + [H] | 92.0
acetoxy: CC(=O)OCNC(=O)COP(=O)(O)O | CC(=O)OCNC(=O)[CH]OP(=O)(O)O + [H] | 92.3
benzyl: O=C(COP(=O)(O)O)NCCc1ccccc1 | O=C([CH]OP(=O)(O)O)NCCc1ccccc1 + [H] | 92.4
H: CNC(=O)COP(=O)(O)O | CNC(=O)[CH]OP(=O)(O)O + [H] | 92.4
acetamido: CC(=O)NCNC(=O)COP(=O)(O)O | CC(=O)NCNC(=O)[CH]OP(=O)(O)O + [H] | 95.8
carboxy: O=C(O)CNC(=O)COP(=O)(O)O | O=C(O)CNC(=O)[CH]OP(=O)(O)O + [H] | 96.8